## Bond strengths, calculated (gas phase, 298.15 K, ±2 kJ/mol)

### CC(CN(C)C)OC(=O)CCF

| bond | radicals formed | bond dissociation enthalpy (kJ/mol) |
| --- | --- | --- |
| C-N | C[N]CC(C)OC(=O)CCF + [CH3] | 323.1 |
| C-N | [CH2]C(C)OC(=O)CCF + C[N]C | 333.1 |
| C-C | C[CH]OC(=O)CCF + [CH2]N(C)C | 335.7 |
| C-C | [CH2]C(=O)OC(C)CN(C)C + [CH2]F | 366.4 |
| C-C | [CH3] + CN(C)C[CH]OC(=O)CCF | 377.3 |
| C-H | CC([CH]N(C)C)OC(=O)CCF + [H] | 379.0 |
| C-O | C[CH]CN(C)C + [O]C(=O)CCF | 380.0 |
| C-C | CC(CN(C)C)O[C]=O + [CH2]CF | 386.4 |
| C-H | [CH2]N(C)CC(C)OC(=O)CCF + [H] | 389.3 |
| C-H | CC(CN(C)C)OC(=O)[CH]CF + [H] | 397.7 |
| C-H | C[C](CN(C)C)OC(=O)CCF + [H] | 410.3 |
| C-O | CC([O])CN(C)C + O=[C]CCF | 410.5 |
| C-H | CC(CN(C)C)OC(=O)C[CH]F + [H] | 415.7 |
| C-H | [CH2]C(CN(C)C)OC(=O)CCF + [H] | 426.4 |
| C-F | [CH2]CC(=O)OC(C)CN(C)C + [F] | 468.6 |

### CC(CN)OC(=O)CP(C)C

| bond | radicals formed | bond dissociation enthalpy (kJ/mol) |
| --- | --- | --- |
| C-P | [CH2]C(=O)OC(C)CN + C[P]C | 294.7 |
| C-P | C[P]CC(=O)OC(C)CN + [CH3] | 310.0 |
| C-C | C[CH]OC(=O)CP(C)C + [CH2]N | 342.8 |
| C-N | [CH2]C(C)OC(=O)CP(C)C + [NH2] | 362.0 |
| C-C | CC(CN)O[C]=O + [CH2]P(C)C | 371.5 |
| C-C | [CH3] + CP(C)CC(=O)O[CH]CN | 375.7 |
| C-O | C[CH]CN + CP(C)CC([O])=O | 380.3 |
| C-H | CC(CN)OC(=O)[CH]P(C)C + [H] | 380.5 |
| C-H | CC([CH]N)OC(=O)CP(C)C + [H] | 384.5 |
| C-H | [CH2]P(C)CC(=O)OC(C)CN + [H] | 411.2 |
| C-H | C[C](CN)OC(=O)CP(C)C + [H] | 416.9 |
| C-O | CC([O])CN + CP(C)C[C]=O | 418.1 |
| N-H | CC(C[NH])OC(=O)CP(C)C + [H] | 421.4 |
| C-H | [CH2]C(CN)OC(=O)CP(C)C + [H] | 427.4 |

### CC(CN)OC(=O)Cc1ccncc1

| bond | radicals formed | bond dissociation enthalpy (kJ/mol) |
| --- | --- | --- |
| C-C | CC(CN)O[C]=O + [CH2]c1ccncc1 | 339.2 |
| C-C | C[CH]OC(=O)Cc1ccncc1 + [CH2]N | 348.8 |
| C-H | CC(CN)OC(=O)[CH]c1ccncc1 + [H] | 364.4 |
| C-N | [CH2]C(C)OC(=O)Cc1ccncc1 + [NH2] | 368.0 |
| C-H | CC([CH]N)OC(=O)Cc1ccncc1 + [H] | 379.8 |
| C-C | [CH3] + NC[CH]OC(=O)Cc1ccncc1 | 383.7 |
| C-O | C[CH]CN + [O]C(=O)Cc1ccncc1 | 389.4 |
| C-C | [CH2]C(=O)OC(C)CN + [c]1ccncc1 | 411.9 |
| N-H | CC(C[NH])OC(=O)Cc1ccncc1 + [H] | 421.0 |
| C-H | C[C](CN)OC(=O)Cc1ccncc1 + [H] | 421.7 |
| C-O | CC([O])CN + O=[C]Cc1ccncc1 | 423.1 |
| C-H | [CH2]C(CN)OC(=O)Cc1ccncc1 + [H] | 430.5 |
| C-H | CC(CN)OC(=O)Cc1c[c]ncc1 + [H] | 448.7 |
| C-H | CC(CN)OC(=O)Cc1[c]cncc1 + [H] | 474.7 |

### CC(CO)OC(=O)CCC(=O)O

| bond | radicals formed | bond dissociation enthalpy (kJ/mol) |
| --- | --- | --- |
| C-C | [CH2]C(=O)OC(C)CO + [CH2]C(=O)O | 355.2 |
| C-C | C[CH]OC(=O)CCC(=O)O + [CH2]O | 369.1 |
| C-C | [CH3] + O=C(O)CCC(=O)O[CH]CO | 387.1 |
| C-O | C[CH]CO + [O]C(=O)CCC(=O)O | 393.9 |
| C-H | CC([CH]O)OC(=O)CCC(=O)O + [H] | 398.6 |
| C-C | CC(CO)O[C]=O + [CH2]CC(=O)O | 399.2 |
| C-C | [CH2]CC(=O)OC(C)CO + O=[C]O | 400.0 |
| C-H | CC(CO)OC(=O)C[CH]C(=O)O + [H] | 400.2 |
| C-H | CC(CO)OC(=O)[CH]CC(=O)O + [H] | 403.3 |
| C-O | [CH2]C(C)OC(=O)CCC(=O)O + [OH] | 406.1 |
| C-H | C[C](CO)OC(=O)CCC(=O)O + [H] | 416.8 |
| C-O | CC([O])CO + O=[C]CCC(=O)O | 429.0 |
| C-H | [CH2]C(CO)OC(=O)CCC(=O)O + [H] | 430.4 |
| O-H | CC(C[O])OC(=O)CCC(=O)O + [H] | 450.5 |
| C-O | CC(CO)OC(=O)CC[C]=O + [OH] | 465.6 |
| O-H | CC(CO)OC(=O)CCC([O])=O + [H] | 466.1 |

### CC(COc1ccccc1)OC(=O)CB(O)O

| bond | radicals formed | bond dissociation enthalpy (kJ/mol) |
| --- | --- | --- |
| C-O | [CH2]C(C)OC(=O)CB(O)O + [O]c1ccccc1 | 285.9 |
| C-C | C[CH]OC(=O)CB(O)O + [CH2]Oc1ccccc1 | 367.5 |
| C-C | [CH3] + O=C(CB(O)O)O[CH]COc1ccccc1 | 384.3 |
| C-O | C[CH]COc1ccccc1 + [O]C(=O)CB(O)O | 389.7 |
| C-H | CC(COc1ccccc1)OC(=O)[CH]B(O)O + [H] | 397.3 |
| C-C | CC(COc1ccccc1)O[C]=O + [CH2]B(O)O | 399.0 |
| C-H | CC([CH]Oc1ccccc1)OC(=O)CB(O)O + [H] | 408.8 |
| C-H | C[C](COc1ccccc1)OC(=O)CB(O)O + [H] | 420.8 |
| C-O | CC(C[O])OC(=O)CB(O)O + [c]1ccccc1 | 431.1 |
| C-H | [CH2]C(COc1ccccc1)OC(=O)CB(O)O + [H] | 431.9 |
| C-O | CC([O])COc1ccccc1 + O=[C]CB(O)O | 432.9 |
| C-B | [CH2]C(=O)OC(C)COc1ccccc1 + O[B]O | 442.3 |
| C-H | CC(COc1[c]cccc1)OC(=O)CB(O)O + [H] | 470.9 |
| C-H | CC(COc1c[c]ccc1)OC(=O)CB(O)O + [H] | 471.1 |
| C-H | CC(COc1cc[c]cc1)OC(=O)CB(O)O + [H] | 475.9 |
| O-H | CC(COc1ccccc1)OC(=O)CB([O])O + [H] | 485.1 |
| B-O | CC(COc1ccccc1)OC(=O)C[B]O + [OH] | 628.2 |

### CC(COc1ccccc1)OC(=O)CC(F)(F)F

| bond | radicals formed | bond dissociation enthalpy (kJ/mol) |
| --- | --- | --- |
| C-O | [CH2]C(C)OC(=O)CC(F)(F)F + [O]c1ccccc1 | 284.7 |
| C-C | C[CH]OC(=O)CC(F)(F)F + [CH2]Oc1ccccc1 | 367.8 |
| C-C | [CH3] + O=C(CC(F)(F)F)O[CH]COc1ccccc1 | 388.1 |
| C-C | CC(COc1ccccc1)O[C]=O + [CH2]C(F)(F)F | 390.7 |
| C-O | C[CH]COc1ccccc1 + [O]C(=O)CC(F)(F)F | 391.9 |
| C-C | [CH2]C(=O)OC(C)COc1ccccc1 + F[C](F)F | 392.9 |
| C-H | CC([CH]Oc1ccccc1)OC(=O)CC(F)(F)F + [H] | 403.8 |
| C-H | C[C](COc1ccccc1)OC(=O)CC(F)(F)F + [H] | 414.9 |
| C-H | CC(COc1ccccc1)OC(=O)[CH]C(F)(F)F + [H] | 421.8 |
| C-O | CC([O])COc1ccccc1 + O=[C]CC(F)(F)F | 426.3 |
| C-O | CC(C[O])OC(=O)CC(F)(F)F + [c]1ccccc1 | 429.8 |
| C-H | [CH2]C(COc1ccccc1)OC(=O)CC(F)(F)F + [H] | 433.8 |
| C-H | CC(COc1[c]cccc1)OC(=O)CC(F)(F)F + [H] | 469.2 |
| C-H | CC(COc1c[c]ccc1)OC(=O)CC(F)(F)F + [H] | 472.6 |
| C-H | CC(COc1cc[c]cc1)OC(=O)CC(F)(F)F + [H] | 476.1 |
| C-F | CC(COc1ccccc1)OC(=O)C[C](F)F + [F] | 531.6 |

### CC(COc1ccccc1)OC(=O)CCCO

| bond | radicals formed | bond dissociation enthalpy (kJ/mol) |
| --- | --- | --- |
| C-O | [CH2]C(C)OC(=O)CCCO + [O]c1ccccc1 | 286.7 |
| C-C | C[CH]OC(=O)CCCO + [CH2]Oc1ccccc1 | 369.0 |
| C-C | [CH2]C(=O)OC(C)COc1ccccc1 + [CH2]CO | 370.1 |
| C-C | [CH2]CC(=O)OC(C)COc1ccccc1 + [CH2]O | 373.8 |
| C-C | [CH3] + O=C(CCCO)O[CH]COc1ccccc1 | 384.0 |
| C-O | C[CH]COc1ccccc1 + [O]C(=O)CCCO | 387.7 |
| C-H | CC(COc1ccccc1)OC(=O)[CH]CCO + [H] | 397.6 |
| C-C | CC(COc1ccccc1)O[C]=O + [CH2]CCO | 403.7 |
| C-O | [CH2]CCC(=O)OC(C)COc1ccccc1 + [OH] | 405.4 |
| C-H | CC([CH]Oc1ccccc1)OC(=O)CCCO + [H] | 407.1 |
| C-H | CC(COc1ccccc1)OC(=O)CC[CH]O + [H] | 409.5 |
| C-H | C[C](COc1ccccc1)OC(=O)CCCO + [H] | 416.3 |
| C-H | CC(COc1ccccc1)OC(=O)C[CH]CO + [H] | 418.5 |
| C-O | CC(C[O])OC(=O)CCCO + [c]1ccccc1 | 426.7 |
| C-O | CC([O])COc1ccccc1 + O=[C]CCCO | 430.3 |
| C-H | [CH2]C(COc1ccccc1)OC(=O)CCCO + [H] | 433.4 |
| O-H | CC(COc1ccccc1)OC(=O)CCC[O] + [H] | 445.7 |
| C-H | CC(COc1c[c]ccc1)OC(=O)CCCO + [H] | 470.7 |
| C-H | CC(COc1[c]cccc1)OC(=O)CCCO + [H] | 471.8 |
| C-H | CC(COc1cc[c]cc1)OC(=O)CCCO + [H] | 475.3 |

### CC(CP(C)C)OC(=O)CC(F)(F)F

| bond | radicals formed | bond dissociation enthalpy (kJ/mol) |
| --- | --- | --- |
| C-P | [CH2]C(C)OC(=O)CC(F)(F)F + C[P]C | 309.8 |
| C-P | C[P]CC(C)OC(=O)CC(F)(F)F + [CH3] | 312.2 |
| C-C | C[CH]OC(=O)CC(F)(F)F + [CH2]P(C)C | 353.8 |
| C-C | [CH3] + CP(C)C[CH]OC(=O)CC(F)(F)F | 372.3 |
| C-O | C[CH]CP(C)C + [O]C(=O)CC(F)(F)F | 383.7 |
| C-C | CC(CP(C)C)O[C]=O + [CH2]C(F)(F)F | 385.3 |
| C-C | [CH2]C(=O)OC(C)CP(C)C + F[C](F)F | 391.7 |
| C-H | CC([CH]P(C)C)OC(=O)CC(F)(F)F + [H] | 400.3 |
| C-H | [CH2]P(C)CC(C)OC(=O)CC(F)(F)F + [H] | 409.3 |
| C-H | C[C](CP(C)C)OC(=O)CC(F)(F)F + [H] | 411.0 |
| C-H | CC(CP(C)C)OC(=O)[CH]C(F)(F)F + [H] | 418.6 |
| C-O | CC([O])CP(C)C + O=[C]CC(F)(F)F | 426.2 |
| C-H | [CH2]C(CP(C)C)OC(=O)CC(F)(F)F + [H] | 431.4 |
| C-F | CC(CP(C)C)OC(=O)C[C](F)F + [F] | 530.2 |